Relaxed molecules: computed positions (Å); atoms in no particular order

C1: at (0.724, 1.556, 1.414)
C2: at (2.187, 0.088, 2.798)
C3: at (-0.399, -2.945, -0.885)
O4: at (-0.454, 1.082, 0.746)
C5: at (-1.022, -4.336, -2.755)
H6: at (2.980, 0.154, 2.064)
H7: at (-2.333, -3.422, -4.186)
H8: at (-0.656, 3.604, -0.019)
C9: at (0.185, 3.873, 0.606)
H10: at (0.250, -4.968, -1.143)
H11: at (-2.436, -1.267, -2.997)
C12: at (-1.146, -1.878, -1.398)
C13: at (-0.331, -4.156, -1.559)
C14: at (-0.306, -0.119, 0.127)
C15: at (-1.222, -0.575, -0.733)
C16: at (1.026, 0.713, 2.613)
H17: at (0.233, 0.637, 3.349)
H18: at (-2.064, 0.063, -0.972)
C19: at (-1.785, -3.292, -3.264)
H20: at (0.114, -2.835, 0.062)
H21: at (-0.440, 2.999, 2.455)
H22: at (0.586, -0.677, 0.385)
H23: at (0.733, 5.517, -0.591)
C24: at (-1.846, -2.077, -2.591)
H25: at (1.281, 3.382, 2.371)
H26: at (-0.975, -5.282, -3.274)
C27: at (0.434, 3.002, 1.798)
H28: at (1.566, 1.525, 0.717)
H29: at (1.792, 5.208, 0.891)
C30: at (0.943, 4.920, 0.284)
H31: at (2.380, -0.495, 3.686)

SMILES: C=CC[C@@H](C=C)O/C=C/c1ccccc1

O1: at (0.452, 0.484, -0.869)
H2: at (-1.769, 1.391, -0.932)
C3: at (-2.027, 0.799, 1.088)
H4: at (-1.644, 0.968, 2.093)
H5: at (-0.001, -2.235, -0.312)
H6: at (1.898, -0.450, -1.894)
H7: at (-1.539, 2.688, 0.274)
F8: at (-3.357, 1.064, 1.078)
F9: at (-1.880, -0.521, 0.796)
C10: at (1.796, -0.025, -0.899)
H11: at (1.353, -2.866, -1.294)
S12: at (2.099, -1.261, 0.351)
H13: at (1.129, -3.410, 0.378)
C14: at (-1.344, 1.645, 0.038)
H15: at (2.503, 0.787, -0.744)
S16: at (1.159, 2.113, 1.096)
C17: at (0.139, 1.395, 0.051)
C18: at (1.035, -2.564, -0.298)

SMILES: CSCOC(=S)CC(F)F

H1: at (1.513, -0.775, -1.090)
C2: at (-1.154, 1.319, 0.856)
H3: at (-2.652, -0.180, -0.796)
C4: at (0.559, -0.285, 1.317)
H5: at (1.755, -2.474, -4.342)
C6: at (0.557, -0.784, -1.599)
C7: at (0.709, 0.236, 2.592)
C8: at (1.845, -2.072, -3.338)
C9: at (-0.064, 1.323, 3.012)
N10: at (0.046, 1.810, 4.312)
C11: at (-0.520, -0.281, -0.955)
H12: at (-1.882, 1.757, 0.189)
H13: at (1.420, -0.208, 3.276)
C14: at (-0.999, 1.856, 2.124)
H15: at (1.153, -1.140, 1.028)
C16: at (0.570, -1.357, -2.958)
H17: at (-1.614, 2.691, 2.434)
H18: at (0.938, 1.649, 4.746)
H19: at (-0.257, 2.761, 4.429)
O20: at (-0.357, -1.265, -3.745)
C21: at (-0.368, 0.248, 0.415)
H22: at (2.052, -2.875, -2.630)
H23: at (-1.986, 0.685, -2.187)
C24: at (-1.889, -0.210, -1.570)
H25: at (-2.061, -1.053, -2.231)
H26: at (2.684, -1.378, -3.293)

SMILES: CC(=O)/C=C(\C)c1ccc(N)cc1

C1: at (0.479, -0.323, -1.017)
C2: at (1.072, 2.313, -0.699)
C3: at (0.811, 1.544, 0.425)
Cl4: at (1.585, -2.805, -0.967)
C5: at (-1.283, -0.785, 1.775)
H6: at (1.212, 2.262, -2.847)
H7: at (-1.530, -1.411, 2.625)
C8: at (-2.269, -0.209, 1.089)
H9: at (-0.105, -1.891, -2.319)
H10: at (0.838, 1.986, 1.413)
C11: at (0.156, -1.762, -1.276)
C12: at (1.018, 1.699, -1.943)
H13: at (-3.300, -0.363, 1.371)
H14: at (1.311, 3.364, -0.620)
H15: at (0.619, -1.648, 1.365)
H16: at (-2.075, 0.428, 0.236)
H17: at (0.678, -0.222, 2.362)
C18: at (0.507, 0.195, 0.284)
H19: at (-0.638, -2.128, -0.633)
C20: at (0.188, -0.651, 1.484)
N21: at (0.728, 0.407, -2.107)

SMILES: C=CCc1cccnc1CCl